Computed geometry and vibrations (gas phase, Å, at the energy minimum)

**ON[C@@H]1C[C@H]2CCCCS[C@]2(C(F)F)CNCN1, C11H21F2N3OS**

Frequencies (harmonic, cm-1): 51, 65, 92, 97, 135, 137, 149, 167, 179, 195, 234, 242, 263, 279, 293, 321, 346, 358, 362, 390, 410, 417, 455, 481, 495, 509, 552, 574, 600, 641, 676, 694, 761, 774, 791, 818, 839, 859, 877, 921, 941, 957, 964, 995, 1003, 1013, 1048, 1062, 1080, 1083, 1096, 1103, 1124, 1135, 1140, 1160, 1186, 1206, 1222, 1228, 1254, 1262, 1279, 1291, 1306, 1312, 1328, 1348, 1354, 1366, 1374, 1383, 1386, 1393, 1400, 1403, 1408, 1411, 1425, 1441, 1476, 1477, 1486, 1488, 1491, 1496, 1501, 1509, 1521, 1526, 2914, 2993, 3027, 3028, 3034, 3040, 3044, 3054, 3065, 3074, 3078, 3083, 3090, 3092, 3092, 3118, 3143, 3467, 3557, 3560, 3835
Zero-point energy: 883.6 kJ/mol
Entropy at 298.15 K (vibrations below 60 cm^-1 counted as 60): 552.3 J/(mol K)
Rotational constants (GHz): 0.557, 0.291, 0.261

39
ON[C@@H]1C[C@H]2CCCCS[C@]2(C(F)F)CNCN1 C11H21F2N3OS
O 1.813 -3.966 -0.898
N 0.900 -3.037 -0.280
C 1.702 -1.935 0.243
C 0.787 -1.024 1.055
C -0.171 -0.199 0.171
C -1.582 -0.791 0.223
C -2.562 -0.337 -0.862
C -3.319 0.947 -0.547
C -2.583 2.271 -0.786
S -0.775 2.285 -0.953
C -0.022 1.316 0.403
C -0.511 1.864 1.733
F -1.852 1.725 1.903
F 0.064 1.197 2.778
C 1.480 1.746 0.318
N 2.272 1.221 -0.767
C 3.011 -0.011 -0.601
N 2.290 -1.248 -0.891
H 1.448 -4.053 -1.781
H 0.558 -3.557 0.524
H 2.484 -2.333 0.911
H 1.418 -0.395 1.674
H 0.222 -1.638 1.761
H 0.171 -0.338 -0.855
H -1.439 -1.865 0.100
H -2.029 -0.644 1.210
H -2.041 -0.251 -1.819
H -3.304 -1.128 -0.984
H -4.232 0.977 -1.146
H -3.636 0.908 0.495
H -2.865 2.999 -0.031
H -2.864 2.687 -1.755
H -0.271 2.922 1.840
H 1.976 1.474 1.251
H 1.491 2.838 0.268
H 1.791 1.250 -1.655
H 3.429 0.002 0.412
H 3.850 0.020 -1.296
H 2.901 -1.898 -1.365

**ON[C@@H]1C[C@@H]2CCCNS[C@H]2C1, C8H16N2OS**

Frequencies (harmonic, cm-1): 35, 110, 118, 131, 212, 239, 256, 269, 300, 303, 320, 347, 399, 462, 500, 505, 545, 587, 640, 758, 803, 831, 839, 893, 908, 914, 933, 959, 984, 1018, 1032, 1047, 1075, 1095, 1107, 1144, 1154, 1166, 1187, 1199, 1221, 1252, 1267, 1284, 1292, 1313, 1320, 1335, 1343, 1354, 1363, 1376, 1398, 1410, 1411, 1450, 1481, 1483, 1491, 1494, 1498, 1512, 2991, 2992, 3020, 3024, 3041, 3042, 3048, 3050, 3054, 3070, 3085, 3100, 3111, 3469, 3574, 3841
Zero-point energy: 647.1 kJ/mol
Entropy at 298.15 K (vibrations below 60 cm^-1 counted as 60): 444.6 J/(mol K)
Rotational constants (GHz): 1.737, 0.468, 0.400

28
ON[C@@H]1C[C@@H]2CCCNS[C@H]2C1 C8H16N2OS
O 0.232 -4.119 -1.161
N -0.761 -3.160 -0.749
C -0.397 -1.881 -1.354
C 0.861 -1.295 -0.686
C 0.499 0.161 -0.387
C 1.417 0.895 0.583
C 1.166 2.409 0.616
C 0.122 2.894 1.619
N -1.035 2.005 1.702
S -1.825 1.577 0.255
C -0.961 0.016 0.030
C -1.534 -0.874 -1.067
H 0.540 -4.473 -0.325
H -1.600 -3.490 -1.217
H -0.241 -2.004 -2.429
H 1.039 -1.830 0.250
H 1.751 -1.395 -1.304
H 0.504 0.716 -1.333
H 1.321 0.466 1.584
H 2.447 0.723 0.262
H 0.878 2.734 -0.385
H 2.094 2.933 0.852
H 0.558 2.906 2.620
H -0.153 3.924 1.365
H -1.708 2.308 2.389
H -1.012 -0.494 0.995
H -2.457 -1.369 -0.767
H -1.743 -0.280 -1.958

**ON[C@@H]1C[C@@H]2COCC[C@@H]2C[C@@]1(OC(F)(F)F)C(F)F, C11H16F5NO3**

Frequencies (harmonic, cm-1): 50, 59, 71, 81, 101, 122, 128, 151, 160, 185, 190, 208, 230, 256, 283, 297, 332, 351, 359, 363, 415, 445, 462, 490, 499, 542, 554, 579, 599, 620, 632, 661, 718, 736, 772, 819, 837, 854, 897, 915, 937, 973, 992, 1018, 1033, 1037, 1053, 1062, 1070, 1096, 1122, 1125, 1140, 1148, 1165, 1200, 1208, 1210, 1218, 1227, 1246, 1262, 1268, 1282, 1292, 1312, 1314, 1338, 1341, 1352, 1364, 1375, 1387, 1389, 1397, 1403, 1412, 1416, 1422, 1428, 1491, 1495, 1500, 1506, 1511, 1524, 2976, 3006, 3022, 3037, 3040, 3051, 3058, 3088, 3090, 3099, 3108, 3112, 3131, 3158, 3480, 3835
Zero-point energy: 749.9 kJ/mol
Entropy at 298.15 K (vibrations below 60 cm^-1 counted as 60): 571.3 J/(mol K)
Rotational constants (GHz): 0.427, 0.292, 0.232

36
ON[C@@H]1C[C@@H]2COCC[C@@H]2C[C@@]1(OC(F)(F)F)C(F)F C11H16F5NO3
O 2.154 2.155 2.389
N 1.733 2.100 1.016
C 0.516 1.291 0.972
C 0.705 -0.147 1.431
C -0.597 -0.942 1.398
C -0.325 -2.416 1.744
O -1.218 -3.277 1.070
C -0.939 -3.310 -0.324
C -0.633 -1.914 -0.889
C -1.280 -0.877 0.024
C -1.345 0.550 -0.523
C -0.044 1.340 -0.452
O 1.029 0.754 -1.242
C 1.080 0.794 -2.582
F 2.030 -0.049 -2.962
F 1.405 2.003 -3.048
F -0.055 0.434 -3.178
C -0.263 2.801 -0.866
F -1.004 3.418 0.090
F -0.980 2.868 -2.015
H 2.177 3.099 2.560
H 2.473 1.572 0.564
H -0.211 1.789 1.613
H 1.448 -0.626 0.787
H 1.115 -0.134 2.441
H -1.281 -0.518 2.140
H 0.709 -2.675 1.477
H -0.451 -2.603 2.808
H -0.104 -3.993 -0.513
H -1.833 -3.725 -0.785
H 0.444 -1.750 -0.945
H -1.017 -1.837 -1.907
H -2.317 -1.191 0.162
H -1.730 0.552 -1.540
H -2.056 1.119 0.081
H 0.666 3.347 -0.996

**ON[C@@H]1CC[C@H](CCC(F)(F)F)C1, C8H14F3NO**

Frequencies (harmonic, cm-1): 16, 31, 60, 89, 133, 141, 168, 194, 264, 304, 310, 362, 390, 406, 451, 510, 544, 555, 574, 658, 682, 778, 821, 845, 858, 895, 910, 937, 967, 976, 1038, 1042, 1046, 1065, 1090, 1127, 1130, 1181, 1188, 1204, 1235, 1245, 1279, 1287, 1290, 1313, 1320, 1343, 1347, 1351, 1360, 1374, 1402, 1413, 1431, 1479, 1484, 1487, 1495, 1503, 1509, 3001, 3025, 3037, 3040, 3050, 3053, 3068, 3085, 3093, 3103, 3112, 3124, 3466, 3842
Zero-point energy: 592.1 kJ/mol
Entropy at 298.15 K (vibrations below 60 cm^-1 counted as 60): 480.4 J/(mol K)
Rotational constants (GHz): 1.922, 0.275, 0.262

27
ON[C@@H]1CC[C@H](CCC(F)(F)F)C1 C8H14F3NO
O 1.952 -3.373 -1.189
N 1.048 -2.432 -1.800
C -0.047 -2.213 -0.855
C -1.099 -1.336 -1.552
C -0.783 0.084 -1.091
C -0.414 -0.115 0.379
C 0.292 1.059 1.038
C -0.590 2.297 1.109
C 0.067 3.439 1.830
F 1.206 3.820 1.235
F 0.374 3.124 3.096
F -0.730 4.515 1.877
C 0.442 -1.389 0.348
H 2.798 -2.925 -1.253
H 0.670 -2.959 -2.582
H -0.463 -3.173 -0.537
H -2.094 -1.622 -1.208
H -1.079 -1.455 -2.636
H 0.084 0.470 -1.634
H -1.615 0.771 -1.244
H -1.336 -0.324 0.933
H 1.201 1.288 0.476
H 0.602 0.778 2.046
H -1.520 2.081 1.636
H -0.846 2.657 0.113
H 0.394 -1.943 1.284
H 1.488 -1.121 0.181

**ON[C@@H]1CC[C@H]2[C@@H]1CN[C@@H]1CCC[C@@H]21, C11H20N2O**

Frequencies (harmonic, cm-1): 68, 72, 102, 114, 156, 185, 238, 250, 274, 296, 339, 370, 405, 434, 472, 543, 583, 614, 627, 642, 696, 770, 793, 827, 838, 865, 904, 912, 919, 930, 964, 980, 1000, 1007, 1016, 1031, 1043, 1058, 1090, 1102, 1113, 1127, 1168, 1179, 1192, 1198, 1207, 1222, 1241, 1256, 1268, 1275, 1286, 1294, 1304, 1309, 1316, 1325, 1328, 1337, 1352, 1358, 1369, 1387, 1398, 1401, 1416, 1437, 1478, 1489, 1494, 1496, 1499, 1503, 1518, 1522, 2897, 2954, 2996, 3004, 3020, 3046, 3049, 3049, 3062, 3067, 3074, 3089, 3091, 3094, 3099, 3112, 3117, 3473, 3515, 3835
Zero-point energy: 814.8 kJ/mol
Entropy at 298.15 K (vibrations below 60 cm^-1 counted as 60): 461.6 J/(mol K)
Rotational constants (GHz): 1.539, 0.431, 0.373

34
ON[C@@H]1CC[C@H]2[C@@H]1CN[C@@H]1CCC[C@@H]21 C11H20N2O
O 0.596 -4.178 -1.155
N -0.106 -3.576 -0.050
C 0.661 -2.409 0.363
C 0.190 -1.927 1.743
C 0.421 -0.399 1.747
C 0.995 -0.058 0.357
C 0.493 -1.197 -0.551
C -0.959 -0.990 -0.979
N -1.124 0.323 -1.609
C -0.845 1.360 -0.633
C -0.981 2.797 -1.107
C -0.133 3.596 -0.086
C 0.778 2.556 0.620
C 0.617 1.294 -0.222
H -0.078 -4.219 -1.837
H -0.022 -4.275 0.681
H 1.728 -2.657 0.403
H 0.726 -2.432 2.545
H -0.869 -2.161 1.862
H -0.519 0.125 1.920
H 1.101 -0.093 2.540
H 2.085 -0.135 0.413
H 1.108 -1.279 -1.448
H -1.241 -1.762 -1.693
H -1.619 -1.105 -0.107
H -2.072 0.411 -1.952
H -1.466 1.231 0.272
H -0.555 2.869 -2.109
H -2.014 3.141 -1.155
H -0.770 4.104 0.636
H 0.453 4.364 -0.587
H 1.814 2.886 0.691
H 0.425 2.373 1.637
H 1.184 1.422 -1.152